Acidities, computed (isolated molecules, 298.15 K, ±2 kJ/mol)

CS(=O)(=O)COC(=O)NCC(N)=O

{"ion_formed": "CS(=O)(=O)COC(=O)[N-]CC(N)=O", "atom": "N", "deprotonation_enthalpy_kj_per_mol": 1400}
{"ion_formed": "CS(=O)(=O)COC(=O)NCC([NH-])=O", "atom": "N", "deprotonation_enthalpy_kj_per_mol": 1445}
{"ion_formed": "[CH2-]S(=O)(=O)COC(=O)NCC(N)=O", "atom": "C", "deprotonation_enthalpy_kj_per_mol": 1464}
{"ion_formed": "CS(=O)(=O)[CH-]OC(=O)NCC(N)=O", "atom": "C", "deprotonation_enthalpy_kj_per_mol": 1488}
{"ion_formed": "CS(=O)(=O)COC(=O)N[CH-]C(N)=O", "atom": "C", "deprotonation_enthalpy_kj_per_mol": 1489}

NC(=O)C1CCCC(CO)N1

{"ion_formed": "[NH-]C(=O)C1CCCC(CO)N1", "atom": "N", "deprotonation_enthalpy_kj_per_mol": 1473}
{"ion_formed": "NC(=O)C1CCCC(CO)[N-]1", "atom": "N", "deprotonation_enthalpy_kj_per_mol": 1521}
{"ion_formed": "NC(=O)C1CCCC(C[O-])N1", "atom": "O", "deprotonation_enthalpy_kj_per_mol": 1524}
{"ion_formed": "NC(=O)[C-]1CCCC(CO)N1", "atom": "C", "deprotonation_enthalpy_kj_per_mol": 1547}

CCCCC(C)C(N)=O

{"ion_formed": "CCCCC(C)C([NH-])=O", "atom": "N", "deprotonation_enthalpy_kj_per_mol": 1502}
{"ion_formed": "CCCC[C-](C)C(N)=O", "atom": "C", "deprotonation_enthalpy_kj_per_mol": 1574}

CC#CC(=O)C=CCO

{"ion_formed": "CC#CC(=O)C=CC[O-]", "atom": "O", "deprotonation_enthalpy_kj_per_mol": 1518}

CSCC(=O)CBr

{"ion_formed": "CS[CH-]C(=O)CBr", "atom": "C", "deprotonation_enthalpy_kj_per_mol": 1456}
{"ion_formed": "CSCC(=O)[CH-]Br", "atom": "C", "deprotonation_enthalpy_kj_per_mol": 1471}

COCC1CCC(c2ccc(C#N)cc2)C1=O

{"ion_formed": "COCC1CC[C-](c2ccc(C#N)cc2)C1=O", "atom": "C", "deprotonation_enthalpy_kj_per_mol": 1397}
{"ion_formed": "COC[C-]1CCC(c2ccc(C#N)cc2)C1=O", "atom": "C", "deprotonation_enthalpy_kj_per_mol": 1453}

N#CCOC(=O)c1cccc(S)c1

{"ion_formed": "N#CCOC(=O)c1cccc([S-])c1", "atom": "S", "deprotonation_enthalpy_kj_per_mol": 1382}
{"ion_formed": "N#C[CH-]OC(=O)c1cccc(S)c1", "atom": "C", "deprotonation_enthalpy_kj_per_mol": 1502}

CC(=O)N1CC(Br)CC1=O

{"ion_formed": "[CH2-]C(=O)N1CC(Br)CC1=O", "atom": "C", "deprotonation_enthalpy_kj_per_mol": 1507}

CSCC=CCC(N)=O

{"ion_formed": "CSCC=CCC([NH-])=O", "atom": "N", "deprotonation_enthalpy_kj_per_mol": 1482}
{"ion_formed": "CSCC=C[CH-]C(N)=O", "atom": "C", "deprotonation_enthalpy_kj_per_mol": 1482}

C=CC1CCC(=O)C(S(C)(=O)=O)C1

{"ion_formed": "C=CC1CCC(=O)[C-](S(C)(=O)=O)C1", "atom": "C", "deprotonation_enthalpy_kj_per_mol": 1425}
{"ion_formed": "C=CC1C[CH-]C(=O)C(S(C)(=O)=O)C1", "atom": "C", "deprotonation_enthalpy_kj_per_mol": 1465}
{"ion_formed": "C=CC1CCC(=O)C(S([CH2-])(=O)=O)C1", "atom": "C", "deprotonation_enthalpy_kj_per_mol": 1501}